Conformers, calculated (gas phase, atoms numbered as in the SMILES, hydrogens last, ±0.004 eV)

CC(C)c1ncccc1CCO:

conformer: shape, relative energy (eV)
- 1: C1-C2-C4-N5 48°; C8-C9-C10-C11 -95°; C9-C10-C11-O12 62°; C10-C11-O12-H27 -62°, 0.000
- 2: C1-C2-C4-N5 -44°; C8-C9-C10-C11 95°; C9-C10-C11-O12 179°; C10-C11-O12-H27 179°, 0.035
- 3: C1-C2-C4-N5 -43°; C8-C9-C10-C11 94°; C9-C10-C11-O12 -178°; C10-C11-O12-H27 -66°, 0.044
- 4: C1-C2-C4-N5 40°; C8-C9-C10-C11 -91°; C9-C10-C11-O12 67°; C10-C11-O12-H27 -170°, 0.050
- 5: C1-C2-C4-N5 40°; C8-C9-C10-C11 20°; C9-C10-C11-O12 64°; C10-C11-O12-H27 -54°, 0.084

CC(C)c1ncccc1S(C)(=O)=O:

- 1: C1-C2-C4-N5 71°; C8-C9-S10-C11 109°, 0.000
- 2: C1-C2-C4-N5 71°; C8-C9-S10-C11 -4°, 0.135
- 3: C1-C2-C4-N5 -100°; C8-C9-S10-C11 -95°, 0.213

3-ethylpyridine (CCc1cccnc1):

- 1: C1-C2-C3-C4 88°, 0.000
- 2: C1-C2-C3-C4 0°, 0.034
- 3: C1-C2-C3-C4 179°, 0.041

CCc1cccnc1-c1ccc(N)cc1:

- 1: C1-C2-C3-C4 73°; N7-C8-C9-C10 43°; C11-C12-N13-H26 -156°, 0.000
- 2: C1-C2-C3-C4 -102°; N7-C8-C9-C10 51°; C11-C12-N13-H26 -27°, 0.006
- 3: C1-C2-C3-C4 105°; N7-C8-C9-C10 128°; C11-C12-N13-H26 28°, 0.011
- 4: C1-C2-C3-C4 -24°; N7-C8-C9-C10 41°; C11-C12-N13-H26 25°, 0.030

CCc1cccnc1C(F)(F)F:

- 1: C1-C2-C3-C4 80°; N7-C8-C9-F10 114°, 0.000
- 2: C1-C2-C3-C4 -1°; N7-C8-C9-F10 -1°, 0.037

CCc1cccnc1COC:

- 1: C1-C2-C3-C4 88°; N7-C8-C9-O10 110°; C8-C9-O10-C11 -69°, 0.000
- 2: C1-C2-C3-C4 79°; N7-C8-C9-O10 -118°; C8-C9-O10-C11 -178°, 0.013
- 3: C1-C2-C3-C4 10°; N7-C8-C9-O10 116°; C8-C9-O10-C11 178°, 0.052